# Tautomeric equilibria, computed (isolated molecules, 298.15 K, ±1.4 to 4 kJ/mol)

tautomer A	tautomer B	ΔH (A to B) (kJ/mol)	ΔG (A to B) (kJ/mol)	B at equilibrium (%)
OCCC1CCC=C1O	O=C1CCCC1CCO	-46.3	-46.4	>99
OCCC1=C(O)CCC1	O=C1CCCC1CCO	-39.2	-39.5	>99
Fc1ccc(N=C(S)NC(F)F)cc1	Fc1ccc(NC(=S)NC(F)F)cc1	-30.2	-28.7	>99
Fc1ccc(NC(S)=NC(F)F)cc1	Fc1ccc(NC(=S)NC(F)F)cc1	-36.7	-38.0	>99
FC(F)(F)C1C=NC=CC1=S	FC(F)(F)c1cnccc1S	-108.8	-109.5	>99
FC(F)(F)c1c[nH]ccc1=S	FC(F)(F)c1cnccc1S	-28.2	-30.3	>99
CONC1CCC2NCc3n[nH]nc3C21CN	CONC1CCC2NCc3[nH]nnc3C21CN	10.0	11.6	<1
CONC1CCC2NCc3nn[nH]c3C21CN	CONC1CCC2NCc3[nH]nnc3C21CN	0.1	0.0	50
CC(C)C1=NCC(=N)C=C1	CC(C)c1ccc(N)cn1	-106.5	-104.8	>99
C=C(C)C1=CC=C(N)CN1	CC(C)c1ccc(N)cn1	-126.6	-126.4	>99
C=C(C)C1=CCC(=N)CN1	CC(C)c1ccc(N)cn1	-134.9	-134.9	>99
CC(C)=C1C=CC(=N)CN1	CC(C)c1ccc(N)cn1	-118.5	-116.2	>99
O=NC=c1ccc2cc(Cl)cc(=C(O)Oc3ccccc3)c2c1	O=C(Oc1ccccc1)c1cc(Cl)cc2ccc(C=NO)cc12	-250.8	-252.2	>99
O=NC=c1ccc2c(c1)C(C(=O)Oc1ccccc1)C=C(Cl)C=2	O=C(Oc1ccccc1)c1cc(Cl)cc2ccc(C=NO)cc12	-212.8	-212.6	>99
O=C(Oc1ccccc1)C1C=C(Cl)C=c2ccc(=C=NO)cc21	O=C(Oc1ccccc1)c1cc(Cl)cc2ccc(C=NO)cc12	-241.0	-237.5	>99
ON=C=c1ccc2cc(Cl)cc(=C(O)Oc3ccccc3)c2c1	O=C(Oc1ccccc1)c1cc(Cl)cc2ccc(C=NO)cc12	-282.5	-280.3	>99
OC(=CBr)c1cccc(Cl)c1	O=C(CBr)c1cccc(Cl)c1	-29.8	-30.2	>99
CN(CS)C(=O)CC(=N)O	CN(CS)C(=O)CC(N)=O	-51.3	-51.2	>99
CN(CS)C(O)=CC(=N)O	CN(CS)C(=O)CC(N)=O	-92.0	-94.3	>99
CN(CS)C(=O)C=C(N)O	CN(CS)C(=O)CC(N)=O	-28.8	-29.7	>99
CN(CS)C(O)=CC(N)=O	CN(CS)C(=O)CC(N)=O	-28.0	-29.2	>99
O=[N+]([O-])OC=CO	O=CCO[N+](=O)[O-]	-25.6	-25.4	>99
CP(C)CC(N=O)S(C)(=O)=O	CP(C)CC(=NO)S(C)(=O)=O	-74.2	-68.9	>99
C=C(O)NC1CCC=CC1P(C)C	CC(=O)NC1CCC=CC1P(C)C	-105.2	-109.2	>99
CC(O)=NC1CCC=CC1P(C)C	CC(=O)NC1CCC=CC1P(C)C	-57.9	-60.7	>99
C=C(O)NCNCC(C)(C)C	CC(=O)NCNCC(C)(C)C	-101.2	-107.4	>99
CC(O)=NCNCC(C)(C)C	CC(=O)NCNCC(C)(C)C	-45.9	-50.8	>99